**Calculated bond dissociation enthalpy by substituent (gas phase, 298.15 K, from a machine-learned potential, ±0.02 eV)**

substituent	molecule	product	bond dissociation enthalpy (eV)
isopropyl	2-isopropylthiophene, CC(C)c1cccs1	CC(C)c1[c]ccs1 + [H]	4.997
carboxy	2-carboxythiophene, O=C(O)c1cccs1	O=C(O)c1[c]ccs1 + [H]	5.063
acetamido	2-acetamidothiophene, CC(=O)Nc1cccs1	CC(=O)Nc1[c]ccs1 + [H]	5.032
chloro	2-chlorothiophene, Clc1cccs1	Clc1[c]ccs1 + [H]	5.079
dimethylamino	2-dimethylaminothiophene, CN(C)c1cccs1	CN(C)c1[c]ccs1 + [H]	5.010
carbamoyl	2-carbamoylthiophene, NC(=O)c1cccs1	NC(=O)c1[c]ccs1 + [H]	4.963
mercapto	2-mercaptothiophene, Sc1cccs1	Sc1[c]ccs1 + [H]	5.041
formyl	2-formylthiophene, O=Cc1cccs1	O=Cc1[c]ccs1 + [H]	5.031
ethynyl	2-ethynylthiophene, C#Cc1cccs1	C#Cc1[c]ccs1 + [H]	5.054
cyclopropyl	2-cyclopropylthiophene, c1csc(C2CC2)c1	[c]1ccsc1C1CC1 + [H]	5.004
methoxy	2-methoxythiophene, COc1cccs1	COc1[c]ccs1 + [H]	5.038
hydroxy	2-hydroxythiophene, Oc1cccs1	Oc1[c]ccs1 + [H]	5.045
fluoro	2-fluorothiophene, Fc1cccs1	Fc1[c]ccs1 + [H]	5.107
methoxycarbonyl	2-methoxycarbonylthiophene, COC(=O)c1cccs1	COC(=O)c1[c]ccs1 + [H]	5.065
hydroxymethyl	2-hydroxymethylthiophene, OCc1cccs1	OCc1[c]ccs1 + [H]	5.005
acetyl	2-acetylthiophene, CC(=O)c1cccs1	CC(=O)c1[c]ccs1 + [H]	4.997
H	thiophene, c1ccsc1	[c]1ccsc1 + [H]	5.009
cyano	2-cyanothiophene, N#Cc1cccs1	N#Cc1[c]ccs1 + [H]	5.081
benzyl	2-benzylthiophene, c1ccc(Cc2cccs2)cc1	[c]1ccsc1Cc1ccccc1 + [H]	4.998
phenyl	(2-thienyl)benzene, c1ccc(-c2cccs2)cc1	[c]1ccsc1-c1ccccc1 + [H]	4.976

substituent	molecule	product	bond dissociation enthalpy (eV)
carbamoyl	CC(=O)c1cccc(NCC(N)=O)c1	CC(=O)c1[c]c(NCC(N)=O)ccc1 + [H]	4.875
formyl	CC(=O)c1cccc(NCC=O)c1	CC(=O)c1[c]c(NCC=O)ccc1 + [H]	4.895
benzyl	CC(=O)c1cccc(NCCc2ccccc2)c1	CC(=O)c1[c]c(NCCc2ccccc2)ccc1 + [H]	4.861
H	CNc1cccc(C(C)=O)c1	CNc1[c]c(C(C)=O)ccc1 + [H]	4.878
methylsulfonyl	CC(=O)c1cccc(NCS(C)(=O)=O)c1	CC(=O)c1[c]c(NCS(C)(=O)=O)ccc1 + [H]	4.869
chloro	CC(=O)c1cccc(NCCl)c1	CC(=O)c1[c]c(NCCl)ccc1 + [H]	4.866
methoxy	COCNc1cccc(C(C)=O)c1	COCNc1[c]c(C(C)=O)ccc1 + [H]	4.883
dimethylamino	CC(=O)c1cccc(NCN(C)C)c1	CC(=O)c1[c]c(NCN(C)C)ccc1 + [H]	4.876
nitro	CC(=O)c1cccc(NC[N+](=O)[O-])c1	CC(=O)c1[c]c(NC[N+](=O)[O-])ccc1 + [H]	4.853
aminomethyl	CC(=O)c1cccc(NCCN)c1	CC(=O)c1[c]c(NCCN)ccc1 + [H]	4.856
ethynyl	C#CCNc1cccc(C(C)=O)c1	C#CCNc1[c]c(C(C)=O)ccc1 + [H]	4.853
vinyl	C=CCNc1cccc(C(C)=O)c1	C=CCNc1[c]c(C(C)=O)ccc1 + [H]	4.860
acetyl	CC(=O)CNc1cccc(C(C)=O)c1	CC(=O)CNc1[c]c(C(C)=O)ccc1 + [H]	4.926
acetamido	CC(=O)NCNc1cccc(C(C)=O)c1	CC(=O)NCNc1[c]c(C(C)=O)ccc1 + [H]	4.812
methylthio	CSCNc1cccc(C(C)=O)c1	CSCNc1[c]c(C(C)=O)ccc1 + [H]	4.857
hydroxy	CC(=O)c1cccc(NCO)c1	CC(=O)c1[c]c(NCO)ccc1 + [H]	4.907
carboxy	CC(=O)c1cccc(NCC(=O)O)c1	CC(=O)c1[c]c(NCC(=O)O)ccc1 + [H]	4.904
phenyl	CC(=O)c1cccc(NCc2ccccc2)c1	CC(=O)c1[c]c(NCc2ccccc2)ccc1 + [H]	4.820
methyl	CCNc1cccc(C(C)=O)c1	CCNc1[c]c(C(C)=O)ccc1 + [H]	4.875
cyano	CC(=O)c1cccc(NCC#N)c1	CC(=O)c1[c]c(NCC#N)ccc1 + [H]	4.851

substituent	molecule	product	bond dissociation enthalpy (eV)
H	COC(=O)CCC=O	COC(=O)[CH]CC=O + [H]	4.143
trimethylsilyl	COC(=O)CCC(=O)[Si](C)(C)C	COC(=O)[CH]CC(=O)[Si](C)(C)C + [H]	4.079
4-nitrophenyl	COC(=O)CCC(=O)c1ccc([N+](=O)[O-])cc1	COC(=O)[CH]CC(=O)c1ccc([N+](=O)[O-])cc1 + [H]	4.121
methylsulfonyl	COC(=O)CCC(=O)S(C)(=O)=O	COC(=O)[CH]CC(=O)S(C)(=O)=O + [H]	4.152
methyl	COC(=O)CCC(C)=O	COC(=O)[CH]CC(C)=O + [H]	4.154
hydroxy	COC(=O)CCC(=O)O	COC(=O)[CH]CC(=O)O + [H]	4.167
oxiranyl	COC(=O)CCC(=O)C1CO1	COC(=O)[CH]CC(=O)C1CO1 + [H]	4.181
isopropenyl	C=C(C)C(=O)CCC(=O)OC	C=C(C)C(=O)C[CH]C(=O)OC + [H]	4.139
phenoxy	COC(=O)CCC(=O)Oc1ccccc1	COC(=O)[CH]CC(=O)Oc1ccccc1 + [H]	4.168